Calculated reaction thermochemistry (isolated molecules, 298.15 K, from a machine-learned potential, ±4 kJ/mol):

| reaction | reaction enthalpy (kJ/mol) | Gibbs energy of reaction (kJ/mol) |
| --- | --- | --- |
| CP(C)C1CC(OC(F)(F)F)C1S(N)(=O)=O + ClCl = CP(CCl)C1CC(OC(F)(F)F)C1S(N)(=O)=O + Cl | -111 | -105 |